Calculated conformers (gas phase, atoms numbered as in the SMILES, hydrogens last, from a machine-learned potential, ±0.4 kJ/mol):

COC(=O)[C@@H]1OCCC[C@@H]1Cl:

conformer,shape,relative energy (kJ/mol)
1,C1-O2-C3-O4 -1°; O2-C3-C5-O6 1°; C3 on C5 equatorial; Cl11 on C10 axial,0.00
2,C1-O2-C3-O4 5°; O2-C3-C5-O6 -166°,15.88
3,C1-O2-C3-O4 -2°; O2-C3-C5-O6 20°,18.56
4,C1-O2-C3-O4 2°; O2-C3-C5-O6 -125°,24.66
5,C1-O2-C3-O4 5°; O2-C3-C5-O6 -173°,24.87

COC(=O)[C@@H]1OCCC[C@@H]1NC(=O)N[C@@H]1CCC[C@H]1C(C)(C)C:

conformer,shape,relative energy (kJ/mol)
1,C1-O2-C3-O4 9°; O2-C3-C5-O6 -154°; C9-C10-N11-C12 152°; C10-N11-C12-O13 -15°; N11-C12-N14-C15 -175°; C3 on C5 equatorial; N11 on C10 axial,0.00
2,C1-O2-C3-O4 9°; O2-C3-C5-O6 -154°; C9-C10-N11-C12 150°; C10-N11-C12-O13 -15°; N11-C12-N14-C15 -180°; C3 on C5 equatorial; N11 on C10 axial,0.14
3,C1-O2-C3-O4 4°; O2-C3-C5-O6 -153°; C9-C10-N11-C12 136°; C10-N11-C12-O13 -15°; N11-C12-N14-C15 173°; C3 on C5 equatorial; N11 on C10 axial,0.38
4,C1-O2-C3-O4 2°; O2-C3-C5-O6 -161°; C9-C10-N11-C12 92°; C10-N11-C12-O13 -8°; N11-C12-N14-C15 11°; C3 on C5 equatorial; N11 on C10 axial,3.85
5,C1-O2-C3-O4 3°; O2-C3-C5-O6 -168°; C9-C10-N11-C12 81°; C10-N11-C12-O13 5°; N11-C12-N14-C15 -14°; C3 on C5 equatorial; N11 on C10 axial,5.56

COC(=O)[C@@H]1OCCC[C@H]1NC(=O)Nc1ccccc1:

conformer,shape,relative energy (kJ/mol)
1,C1-O2-C3-O4 0°; O2-C3-C5-O6 -32°; C9-C10-N11-C12 -72°; C10-N11-C12-O13 -11°; N11-C12-N14-C15 176°; C3 on C5 axial; N11 on C10 axial,0.00
2,C1-O2-C3-O4 -2°; O2-C3-C5-O6 177°; C9-C10-N11-C12 -160°; C10-N11-C12-O13 10°; N11-C12-N14-C15 -178°; C3 on C5 axial; N11 on C10 axial,0.68
3,C1-O2-C3-O4 0°; O2-C3-C5-O6 -39°; C9-C10-N11-C12 -165°; C10-N11-C12-O13 9°; N11-C12-N14-C15 -179°; C3 on C5 axial; N11 on C10 axial,1.93
4,C1-O2-C3-O4 -2°; O2-C3-C5-O6 179°; C9-C10-N11-C12 -60°; C10-N11-C12-O13 153°; N11-C12-N14-C15 178°; C3 on C5 axial; N11 on C10 axial,6.29
5,C1-O2-C3-O4 0°; O2-C3-C5-O6 -174°; C9-C10-N11-C12 149°; C10-N11-C12-O13 134°; N11-C12-N14-C15 176°; C3 on C5 axial; N11 on C10 axial; hydrogen bond N14-H···O6 1.91 Å,15.95

COC(=O)[C@@H]1OCCC[C@@H]1NC(=O)Nc1occc1O:

conformer,shape,relative energy (kJ/mol)
1,C1-O2-C3-O4 4°; O2-C3-C5-O6 -171°; C9-C10-N11-C12 99°; C10-N11-C12-O13 -7°; N11-C12-N14-C15 -13°; C3 on C5 equatorial; N11 on C10 axial; hydrogen bond O20-H···O4 1.86 Å,0.00
2,C1-O2-C3-O4 2°; O2-C3-C5-O6 -158°; C9-C10-N11-C12 81°; C10-N11-C12-O13 -5°; N11-C12-N14-C15 178°; C3 on C5 equatorial; N11 on C10 axial; hydrogen bond O20-H···O13 1.79 Å,3.28
3,C1-O2-C3-O4 0°; O2-C3-C5-O6 -35°; C9-C10-N11-C12 85°; C10-N11-C12-O13 12°; N11-C12-N14-C15 -174°; C3 on C5 axial; N11 on C10 equatorial; hydrogen bond N11-H···O4 2.07 Å; hydrogen bond O20-H···O13 1.78 Å,4.10
4,C1-O2-C3-O4 0°; O2-C3-C5-O6 -38°; C9-C10-N11-C12 74°; C10-N11-C12-O13 15°; N11-C12-N14-C15 -10°; C3 on C5 axial; N11 on C10 equatorial; hydrogen bond N11-H···O4 2.07 Å,11.91

COC(=O)[C@@H]1OCCC[C@H]1NC(=O)Nc1occc1O:

conformer,shape,relative energy (kJ/mol)
1,C1-O2-C3-O4 0°; O2-C3-C5-O6 18°; C9-C10-N11-C12 -80°; C10-N11-C12-O13 13°; N11-C12-N14-C15 -177°; C3 on C5 equatorial; N11 on C10 equatorial; hydrogen bond N11-H···O4 2.06 Å; hydrogen bond O20-H···O13 1.79 Å,0.00
2,C1-O2-C3-O4 1°; O2-C3-C5-O6 76°; C9-C10-N11-C12 -118°; C10-N11-C12-O13 154°; N11-C12-N14-C15 -179°; C3 on C5 equatorial; N11 on C10 equatorial; hydrogen bond O20-H···O13 1.77 Å,2.95
3,C1-O2-C3-O4 1°; O2-C3-C5-O6 -37°; C9-C10-N11-C12 -163°; C10-N11-C12-O13 10°; N11-C12-N14-C15 -176°; C3 on C5 axial; N11 on C10 axial; hydrogen bond O20-H···O13 1.75 Å,8.31
4,C1-O2-C3-O4 1°; O2-C3-C5-O6 -10°; C9-C10-N11-C12 -166°; C10-N11-C12-O13 -167°; N11-C12-N14-C15 175°; C3 on C5 axial; N11 on C10 axial; hydrogen bond O20-H···O13 1.78 Å,11.26
5,C1-O2-C3-O4 -1°; O2-C3-C5-O6 -175°; C9-C10-N11-C12 66°; C10-N11-C12-O13 -156°; N11-C12-N14-C15 -175°; C3 on C5 axial; N11 on C10 axial; hydrogen bond N14-H···O6 1.80 Å; hydrogen bond O20-H···O13 1.78 Å,14.77

COC(=O)[C@@H]1OCCC[C@@H]1O[C@@]1(CCO)CCC[C@H](C(=O)O)CC1:

conformer,shape,relative energy (kJ/mol)
1,C1-O2-C3-O4 3°; O2-C3-C5-O6 -137°; C9-C10-O11-C12 104°; C10-O11-C12-C13 69°; O11-C12-C13-C14 65°; C3 on C5 axial; O11 on C10 equatorial,0.00
2,C1-O2-C3-O4 2°; O2-C3-C5-O6 -128°; C9-C10-O11-C12 131°; C10-O11-C12-C13 -177°; O11-C12-C13-C14 -57°; C3 on C5 axial; O11 on C10 equatorial,0.15
3,C1-O2-C3-O4 -2°; O2-C3-C5-O6 53°; C9-C10-O11-C12 114°; C10-O11-C12-C13 -178°; O11-C12-C13-C14 -62°; C3 on C5 axial; O11 on C10 equatorial; hydrogen bond O15-H···O4 1.97 Å,10.49
4,C1-O2-C3-O4 -1°; O2-C3-C5-O6 11°; C9-C10-O11-C12 102°; C10-O11-C12-C13 -170°; O11-C12-C13-C14 83°; C3 on C5 equatorial; O11 on C10 axial,11.59
5,C1-O2-C3-O4 3°; O2-C3-C5-O6 -132°; C9-C10-O11-C12 128°; C10-O11-C12-C13 -64°; O11-C12-C13-C14 -56°,19.80